# Bond lengths and angles, computed (gas phase, atoms numbered as in the SMILES, hydrogens last)

## C#Cc1cccc(C(=O)OCC=C)c1

bond,length (Å)
C1#C2,1.207
C2-C3,1.431
C3:C4,1.399
C4:C5,1.389
C5:C6,1.388
C6:C7,1.394
C7-C8,1.488
C8=O9,1.207
C8-O10,1.341
O10-C11,1.444
C11-C12,1.492
C12=C13,1.331
C7:C14,1.391
C14:C3,1.397

angle,value (degrees)
C1-C2-C3,179.8
C2-C3-C4,120.3
C2-C3-C14,120.2
C4-C3-C14,119.5
C3-C4-C5,120.3
C4-C5-C6,120.2
C5-C6-C7,119.8
C6-C7-C8,117.8
C6-C7-C14,120.4
C8-C7-C14,121.8
C7-C8-O9,123.9
C7-C8-O10,112.4
O9-C8-O10,123.7
C8-O10-C11,115.2

## CO/C(COc1ccccc1)=N\CBr

bond,length (Å)
C1-O2,1.431
O2-C3,1.340
C3-C4,1.512
C4-O5,1.412
O5-C6,1.372
C6:C7,1.390
C7:C8,1.395
C8:C9,1.386
C9:C10,1.394
C10:C11,1.385
C3=N12,1.274
N12-C13,1.430
C13-Br14,1.964
C11:C6,1.395

angle,value (degrees)
C1-O2-C3,121.1
O2-C3-C4,120.9
O2-C3-N12,121.5
C4-C3-N12,117.6
C3-C4-O5,114.9
C4-O5-C6,117.8
O5-C6-C7,124.5
O5-C6-C11,114.9
C7-C6-C11,120.6
C6-C7-C8,118.8
C7-C8-C9,121.1
C8-C9-C10,119.3
C9-C10-C11,120.4
C10-C11-C6,119.8

## c1cc(N2C[C@H]2[C@H]2CO2)ccn1

bond,length (Å)
C1:C2,1.388
C2:C3,1.392
C3-N4,1.401
N4-C5,1.456
C5-C6,1.488
C6-C7,1.483
C7-C8,1.461
C8-O9,1.431
C3:C10,1.393
C10:C11,1.387
C11:N12,1.336
N12:C1,1.336
C6-N4,1.454
O9-C7,1.426

angle,value (degrees)
C2-C1-N12,124.3
C1-C2-C3,118.6
C2-C3-N4,121.2
C2-C3-C10,117.9
N4-C3-C10,120.8
C3-N4-C5,119.3
C3-N4-C6,119.0
C5-N4-C6,61.5
N4-C5-C6,59.2
C5-C6-C7,121.2
C5-C6-N4,59.3
C7-C6-N4,115.9
C6-C7-C8,121.0
C6-C7-O9,115.3

## c1cc(N2C[C@H]2[C@@H]2CO2)ccn1

bond,length (Å)
C1:C2,1.389
C2:C3,1.392
C3-N4,1.402
N4-C5,1.452
C5-C6,1.490
C6-C7,1.483
C7-C8,1.462
C8-O9,1.429
C3:C10,1.394
C10:C11,1.387
C11:N12,1.338
N12:C1,1.335
C6-N4,1.461
O9-C7,1.431

angle,value (degrees)
C2-C1-N12,124.3
C1-C2-C3,118.6
C2-C3-N4,121.2
C2-C3-C10,117.9
N4-C3-C10,120.8
C3-N4-C5,119.9
C3-N4-C6,120.8
C5-N4-C6,61.5
N4-C5-C6,59.6
C5-C6-C7,118.9
C5-C6-N4,58.9
C7-C6-N4,120.3
C6-C7-C8,120.2
C6-C7-O9,115.4

## C=C[C@H](CN)OC/C=C/C1CCC1

bond,length (Å)
C1=C2,1.332
C2-C3,1.498
C3-C4,1.515
C4-N5,1.458
C3-O6,1.426
O6-C7,1.424
C7-C8,1.496
C8=C9,1.334
C9-C10,1.488
C10-C11,1.553
C11-C12,1.543
C12-C13,1.544
C13-C10,1.544

angle,value (degrees)
C1-C2-C3,123.5
C2-C3-C4,112.0
C2-C3-O6,111.0
C4-C3-O6,105.6
C3-C4-N5,109.4
C3-O6-C7,113.9
O6-C7-C8,112.4
C7-C8-C9,123.3
C8-C9-C10,125.6
C9-C10-C11,118.3
C9-C10-C13,120.9
C11-C10-C13,87.9
C10-C11-C12,87.9
C11-C12-C13,88.2

## NC(=O)[C@H]1CCC=C[C@@H]1F

bond,length (Å)
N1-C2,1.358
C2=O3,1.216
C2-C4,1.525
C4-C5,1.523
C5-C6,1.523
C6-C7,1.499
C7=C8,1.333
C8-C9,1.494
C9-F10,1.410
C9-C4,1.521

angle,value (degrees)
N1-C2-O3,122.5
N1-C2-C4,115.1
O3-C2-C4,122.3
C2-C4-C5,111.1
C2-C4-C9,112.2
C5-C4-C9,109.1
C4-C5-C6,110.8
C5-C6-C7,111.7
C6-C7-C8,123.0
C7-C8-C9,123.1
C8-C9-F10,107.3
C8-C9-C4,112.5
F10-C9-C4,109.3